Proton affinities, calculated (gas phase, 298.15 K, machine-learned potential, ±0.02 eV)

C=CC(NC=CC)c1ccc(Cl)cc1

ion formed	atom	proton affinity (eV)
C=CC([NH2+]C=CC)c1ccc(Cl)cc1	N	9.599

CS(=O)(=O)CC=CCF

ion formed	atom	proton affinity (eV)
CS(=O)(=[OH+])CC=CCF	O	8.619